## Reaction thermochemistry (computed, isolated molecules, 298.15 K, from a machine-learned potential, ±0.03 eV)

| reaction | type | heat of reaction (eV) | Gibbs energy of reaction (eV) |
| --- | --- | --- | --- |
| N#CC1CCC(=O)C(N)C1 + O -> N#CC1CCC(O)(O)C(N)C1 | hydration of the carbonyl group | -0.473 | 0.065 |
| N#CC1CCC(=O)C(O)C1 -> N#CC1C=CC(=O)CC1 + O | loss of water | 0.484 | -0.029 |
| N#CC1CCC(=O)CC1 + ClCl -> N#CC1CCC(=O)C(Cl)C1 + Cl | chlorination of a saturated carbon | -1.191 | -1.169 |